**Calculated reaction thermochemistry (isolated molecules, 298.15 K, machine-learned potential, ±0.5 kcal/mol)**

| reaction | reaction enthalpy (kcal/mol) | Gibbs energy of reaction (kcal/mol) |
| --- | --- | --- |
| C=CCCCCS + BrBr -> SCCCCC(Br)CBr | -29.4 | -17.7 |
| C=CCCCCS + C -> C=CC + CCCCS | 2.3 | -0.3 |
| C=CCCCCS + C -> C=CCC + CCCS | 2.7 | 0.0 |
| C=CCCCCS + Br -> SCCCCCCBr | -17.1 | -7.1 |